Enthalpies of homolysis (computed, gas phase, 298.15 K, ±2 kJ/mol)

CC(C)(C)CC(C(=O)O)C(=O)O:

bond,radicals formed,enthalpy of homolysis (kJ/mol)
C-C,CC(C)(C)C[CH]C(=O)O + O=[C]O,338.8
C-C,[CH2]C(C)(C)C + O=C(O)[CH]C(=O)O,340.2
C-C,[CH3] (methyl radical) + C[C](C)CC(C(=O)O)C(=O)O,360.2
C-C,C[C](C)C (tert-butyl radical) + [CH2]C(C(=O)O)C(=O)O,363.0
C-H,CC(C)(C)C[C](C(=O)O)C(=O)O + [H] (hydrogen atom),363.1
C-H,CC(C)(C)[CH]C(C(=O)O)C(=O)O + [H] (hydrogen atom),414.2
C-H,[CH2]C(C)(C)CC(C(=O)O)C(=O)O + [H] (hydrogen atom),425.4
C-O,CC(C)(C)CC([C]=O)C(=O)O + [OH] (hydroxyl radical),453.1
O-H,CC(C)(C)CC(C([O])=O)C(=O)O + [H] (hydrogen atom),459.6

CC(C)C(CBr)C(=O)O:

bond,radicals formed,enthalpy of homolysis (kJ/mol)
C-Br,[CH2]C(C(=O)O)C(C)C + [Br] (bromine atom),295.0
C-C,C[CH]C (isopropyl radical) + O=C(O)[CH]CBr,334.5
C-C,CC(C)[CH]C(=O)O + [CH2]Br,341.4
C-C,CC(C)[CH]CBr + O=[C]O,363.2
C-C,[CH3] (methyl radical) + C[CH]C(CBr)C(=O)O,367.4
C-H,CC(C)[C](CBr)C(=O)O + [H] (hydrogen atom),374.6
C-H,C[C](C)C(CBr)C(=O)O + [H] (hydrogen atom),402.7
C-H,CC(C)C([CH]Br)C(=O)O + [H] (hydrogen atom),413.6
C-H,[CH2]C(C)C(CBr)C(=O)O + [H] (hydrogen atom),424.7
C-O,CC(C)C([C]=O)CBr + [OH] (hydroxyl radical),454.9
O-H,CC(C)C(CBr)C([O])=O + [H] (hydrogen atom),460.8

CC(C)CC(CCl)C(=O)O:

bond,radicals formed,enthalpy of homolysis (kJ/mol)
C-C,CC(C)C[CH]C(=O)O + [CH2]Cl,337.3
C-C,[CH2]C(C)C + O=C(O)[CH]CCl,351.9
C-Cl,[CH2]C(CC(C)C)C(=O)O + [Cl] (chlorine atom),356.0
C-C,[CH3] (methyl radical) + C[CH]CC(CCl)C(=O)O,370.5
C-C,C[CH]C (isopropyl radical) + [CH2]C(CCl)C(=O)O,371.5
C-C,CC(C)C[CH]CCl + O=[C]O,374.9
C-H,CC(C)C[C](CCl)C(=O)O + [H] (hydrogen atom),380.5
C-H,C[C](C)CC(CCl)C(=O)O + [H] (hydrogen atom),404.2
C-H,CC(C)CC([CH]Cl)C(=O)O + [H] (hydrogen atom),411.7
C-H,CC(C)[CH]C(CCl)C(=O)O + [H] (hydrogen atom),418.0
C-H,[CH2]C(C)CC(CCl)C(=O)O + [H] (hydrogen atom),427.3
C-O,CC(C)CC([C]=O)CCl + [OH] (hydroxyl radical),459.2
O-H,CC(C)CC(CCl)C([O])=O + [H] (hydrogen atom),460.9